Electron affinities of radicals, calculated (isolated molecules, 298.15 K, ±0.5 kcal/mol):

radical: anion | electron affinity (kcal/mol)
- COC[C](C)S(C)(=O)=O: COC[C-](C)S(C)(=O)=O | 48.0
- [CH2]S(=O)(=O)C(C)COC: [CH2-]S(=O)(=O)C(C)COC | 52.3